Reaction enthalpies from bond strengths (calculated, gas phase, 298.15 K, bond dissociation enthalpies in kJ/mol, ±2 kJ/mol):

CNC(=O)CCOC + water, O -> CNC(=O)CC(O)OC + hydrogen, [H][H]; broken C-H in CNC(=O)CCOC 399, O-H in water, O 496; formed C-O in CNC(=O)CC(O)OC 424, H-H in hydrogen, [H][H] 435; ΔH 895 - 859 = 36 kJ/mol